## Conformers (computed, gas phase, atoms numbered as in the SMILES, hydrogens last, machine-learned potential, ±0.1 kcal/mol)

### CC(=O)OCCCCCC=O

| conformer | shape | relative energy (kcal/mol) |
| --- | --- | --- |
| 1 | C1-C2-O4-C5 178°; C2-O4-C5-C6 -82°; O4-C5-C6-C7 -60°; C5-C6-C7-C8 179°; C6-C7-C8-C9 -179° | 0.00 |
| 2 | C1-C2-O4-C5 -180°; C2-O4-C5-C6 -104°; O4-C5-C6-C7 68°; C5-C6-C7-C8 -178°; C6-C7-C8-C9 -176° | 0.46 |
| 3 | C1-C2-O4-C5 180°; C2-O4-C5-C6 -180°; O4-C5-C6-C7 63°; C5-C6-C7-C8 179°; C6-C7-C8-C9 179° | 0.78 |
| 4 | C1-C2-O4-C5 180°; C2-O4-C5-C6 -82°; O4-C5-C6-C7 -59°; C5-C6-C7-C8 -178°; C6-C7-C8-C9 -178° | 0.79 |
| 5 | C1-C2-O4-C5 179°; C2-O4-C5-C6 -177°; O4-C5-C6-C7 64°; C5-C6-C7-C8 176°; C6-C7-C8-C9 67° | 0.80 |

### CC(=O)OCCCCCN(C)C

| conformer | shape | relative energy (kcal/mol) |
| --- | --- | --- |
| 1 | C1-C2-O4-C5 -177°; C2-O4-C5-C6 103°; O4-C5-C6-C7 -66°; C5-C6-C7-C8 -68°; C6-C7-C8-C9 178° | 0.00 |
| 2 | C1-C2-O4-C5 179°; C2-O4-C5-C6 -179°; O4-C5-C6-C7 179°; C5-C6-C7-C8 -175°; C6-C7-C8-C9 -59° | 0.05 |
| 3 | C1-C2-O4-C5 -180°; C2-O4-C5-C6 178°; O4-C5-C6-C7 -65°; C5-C6-C7-C8 -178°; C6-C7-C8-C9 177° | 0.08 |
| 4 | C1-C2-O4-C5 180°; C2-O4-C5-C6 -179°; O4-C5-C6-C7 -175°; C5-C6-C7-C8 -60°; C6-C7-C8-C9 -56° | 0.49 |
| 5 | C1-C2-O4-C5 -179°; C2-O4-C5-C6 82°; O4-C5-C6-C7 54°; C5-C6-C7-C8 61°; C6-C7-C8-C9 179° | 0.58 |

### CC(=O)OCCCCCOC(C)=O

| conformer | shape | relative energy (kcal/mol) |
| --- | --- | --- |
| 1 | C1-C2-O4-C5 -180°; C2-O4-C5-C6 -103°; O4-C5-C6-C7 67°; C5-C6-C7-C8 -88°; C6-C7-C8-C9 176° | 0.00 |
| 2 | C1-C2-O4-C5 178°; C2-O4-C5-C6 175°; O4-C5-C6-C7 -77°; C5-C6-C7-C8 69°; C6-C7-C8-C9 72° | 1.38 |
| 3 | C1-C2-O4-C5 -179°; C2-O4-C5-C6 102°; O4-C5-C6-C7 -63°; C5-C6-C7-C8 -173°; C6-C7-C8-C9 69° | 1.63 |
| 4 | C1-C2-O4-C5 180°; C2-O4-C5-C6 179°; O4-C5-C6-C7 -64°; C5-C6-C7-C8 -178°; C6-C7-C8-C9 178° | 1.68 |
| 5 | C1-C2-O4-C5 -179°; C2-O4-C5-C6 83°; O4-C5-C6-C7 59°; C5-C6-C7-C8 179°; C6-C7-C8-C9 178° | 1.71 |

### CC(C)(C)CCCCCC#N

| conformer | shape | relative energy (kcal/mol) |
| --- | --- | --- |
| 1 | C1-C2-C5-C6 -180°; C2-C5-C6-C7 179°; C5-C6-C7-C8 -178°; C6-C7-C8-C9 180°; C7-C8-C9-C10 63° | 0.00 |
| 2 | C1-C2-C5-C6 -61°; C2-C5-C6-C7 -180°; C5-C6-C7-C8 -179°; C6-C7-C8-C9 180°; C7-C8-C9-C10 -180° | 0.21 |
| 3 | C1-C2-C5-C6 61°; C2-C5-C6-C7 -180°; C5-C6-C7-C8 -175°; C6-C7-C8-C9 -61°; C7-C8-C9-C10 -57° | 0.22 |
| 4 | C1-C2-C5-C6 -179°; C2-C5-C6-C7 -175°; C5-C6-C7-C8 -59°; C6-C7-C8-C9 -56°; C7-C8-C9-C10 -56° | 0.51 |
| 5 | C1-C2-C5-C6 -61°; C2-C5-C6-C7 180°; C5-C6-C7-C8 176°; C6-C7-C8-C9 64°; C7-C8-C9-C10 176° | 0.74 |

### CC(C)(C)CCCCCCO

| conformer | shape | relative energy (kcal/mol) |
| --- | --- | --- |
| 1 | C1-C2-C5-C6 180°; C2-C5-C6-C7 -180°; C5-C6-C7-C8 -180°; C6-C7-C8-C9 180°; C7-C8-C9-C10 -178° | 0.00 |
| 2 | C1-C2-C5-C6 -180°; C2-C5-C6-C7 -180°; C5-C6-C7-C8 179°; C6-C7-C8-C9 180°; C7-C8-C9-C10 178° | 0.09 |
| 3 | C1-C2-C5-C6 -180°; C2-C5-C6-C7 -180°; C5-C6-C7-C8 -177°; C6-C7-C8-C9 -64°; C7-C8-C9-C10 -175° | 0.57 |
| 4 | C1-C2-C5-C6 179°; C2-C5-C6-C7 175°; C5-C6-C7-C8 66°; C6-C7-C8-C9 175°; C7-C8-C9-C10 -179° | 0.60 |
| 5 | C1-C2-C5-C6 -61°; C2-C5-C6-C7 175°; C5-C6-C7-C8 59°; C6-C7-C8-C9 58°; C7-C8-C9-C10 174° | 0.70 |

### CC(C)(C)CCCCCCc1ccccc1

| conformer | shape | relative energy (kcal/mol) |
| --- | --- | --- |
| 1 | C1-C2-C5-C6 -61°; C2-C5-C6-C7 -180°; C5-C6-C7-C8 -180°; C6-C7-C8-C9 -180°; C7-C8-C9-C10 -180° | 0.00 |
| 2 | C1-C2-C5-C6 -59°; C2-C5-C6-C7 -179°; C5-C6-C7-C8 -179°; C6-C7-C8-C9 175°; C7-C8-C9-C10 64° | 0.13 |
| 3 | C1-C2-C5-C6 -61°; C2-C5-C6-C7 178°; C5-C6-C7-C8 175°; C6-C7-C8-C9 64°; C7-C8-C9-C10 177° | 0.42 |
| 4 | C1-C2-C5-C6 -180°; C2-C5-C6-C7 180°; C5-C6-C7-C8 176°; C6-C7-C8-C9 64°; C7-C8-C9-C10 178° | 0.54 |
| 5 | C1-C2-C5-C6 60°; C2-C5-C6-C7 -178°; C5-C6-C7-C8 -60°; C6-C7-C8-C9 -57°; C7-C8-C9-C10 -175° | 0.78 |